Isomers (calculated, isolated molecules, 298.15 K, ±0.6 kcal/mol)

C12H13ClO

isomer: enthalpy above the lowest of these (kcal/mol)
- ClC/C=C/[C@@H]1C[C@H]1Oc1ccccc1: 27.1
- CO[C@@H]1C[C@@H]1/C=C/c1ccc(Cl)cc1: 28.6
- Clc1ccc([C@@H]2CC[C@H]2[C@@H]2CO2)cc1: 28.8
- C=CCOC/C=C/c1ccc(Cl)cc1: 24.6
- CC(=O)[C@@H]1CC[C@H]1c1ccc(Cl)cc1: 0.0
- COc1ccc(/C=C/[C@@H]2C[C@H]2Cl)cc1: 27.1
- OC[C@@H]1C[C@@H]1/C=C/c1ccc(Cl)cc1: 18.7
- C=C[C@@H](OC/C=C/Cl)c1ccccc1: 26.2
- C=CCO[C@@H](C=C)c1ccc(Cl)cc1: 25.6
- C=C(/C=C/CCO)c1ccc(Cl)cc1: 10.4
- C=C[C@@H](Cl)OC/C=C/c1ccccc1: 19.7
- Clc1ccc([C@@H]2O[C@H]2C2CCC2)cc1: 27.2

C6H4F3NS

- FC(F)(F)c1ccc(S)nc1: 0.0
- FC(F)(F)c1ccc(S)cn1: 2.6
- FC(F)(F)c1ccnc(S)c1: 0.5